# Calculated heats of reaction (isolated molecules, 298.15 K, ±0.7 kcal/mol)

reaction: heat of reaction (kcal/mol)
CC(C)CNC(=O)CC(N)=O + ClCl (chlorine) ⇌ CC(C)C(Cl)NC(=O)CC(N)=O + Cl (hydrogen chloride): -31.3
CC(C)CNC(=O)CC(N)=O + C (methane) ⇌ CCC (propane) + CCNC(=O)CC(N)=O: 4.8
CC(C)CNC(=O)CC(N)=O + O (water) ⇌ CC(C)CNC(=O)CC(=O)O + N (ammonia): 2.6
CC(C)CNC(=O)CC(N)=O + C (methane) ⇌ CC (ethane) + CCCNC(=O)CC(N)=O: 4.6
O=C(O)CCC(=NO)c1cccs1 ⇌ CCC(=NO)c1cccs1 + O=C=O (carbon dioxide): -6.5
O=C(O)CCC(=NO)c1cccs1 + O[N+](=O)[O-] (nitric acid) ⇌ O=C(O)CCC(=NO)c1cc([N+](=O)[O-])cs1 + O (water): -28.7
O=C(O)CCC(=NO)c1cccs1 + C (methane) ⇌ Cc1cccs1 (2-methylthiophene) + O=C(O)CCC=NO: 8.5
O=C(O)CCC(=NO)c1cccs1 + ClCl (chlorine) ⇌ O=C(O)CC(Cl)C(=NO)c1cccs1 + Cl (hydrogen chloride): -25.9
C#CCC=NCC(F)(F)F + [H][H] (hydrogen) ⇌ C#CCCNCC(F)(F)F: -22.9
C#CCC=NCC(F)(F)F + [H][H] (hydrogen) ⇌ C=CCC=NCC(F)(F)F: -41.1
C#CCC=NCC(F)(F)F + ClCl (chlorine) ⇌ C#CC(Cl)C=NCC(F)(F)F + Cl (hydrogen chloride): -24.7
C#CCC=NCC(F)(F)F + C (methane) ⇌ C#C (acetylene) + CCC=NCC(F)(F)F: 5.0
NCc1ncccc1O + ClCl (chlorine) ⇌ NCc1ncc(Cl)cc1O + Cl (hydrogen chloride): -28.8
NCc1ncccc1O + O[N+](=O)[O-] (nitric acid) ⇌ NCc1nccc([N+](=O)[O-])c1O + O (water): -25.9
NCc1ncccc1O + ClCl (chlorine) ⇌ NCc1nccc(Cl)c1O + Cl (hydrogen chloride): -28.0
NCc1ncccc1O + C (methane) ⇌ CN (methylamine) + Cc1ncccc1O: 9.5
CSC(N)C(=O)OCF + O (water) ⇌ CSC(N)C(=O)O + OCF: 0.0
CSC(N)C(=O)OCF + C (methane) ⇌ CSC(C)N + O=COCF: 8.1
CSC(N)C(=O)OCF + ClCl (chlorine) ⇌ NC(SCCl)C(=O)OCF + Cl (hydrogen chloride): -26.3
CSC(N)C(=O)OCF + ClCl (chlorine) ⇌ CSC(N)(Cl)C(=O)OCF + Cl (hydrogen chloride): -27.0
CCc1csc(C(C)=O)n1 + CO (methanol) ⇌ CCc1csc(C(C)(O)OC)n1: -6.3
CCc1csc(C(C)=O)n1 + O (water) ⇌ CCc1csc(C(C)(O)O)n1: -3.1
CCc1csc(C(C)=O)n1 + ClCl (chlorine) ⇌ CCc1nc(C(C)=O)sc1Cl + Cl (hydrogen chloride): -25.1
CCc1csc(C(C)=O)n1 + NO (hydroxylamine) ⇌ CCc1csc(C(C)=NO)n1 + O (water): -11.4